# Proton affinities (computed, gas phase, 298.15 K, machine-learned potential, ±2 kJ/mol)

## NPCc1cccs1

| ion formed | atom | proton affinity (kJ/mol) |
| --- | --- | --- |
| N[PH2+]Cc1cccs1 | P | 915.3 |
| [NH3+]PCc1cccs1 | N | 898.3 |

## CC(=O)Nc1cscc1C=O

| ion formed | atom | proton affinity (kJ/mol) |
| --- | --- | --- |
| CC(=[OH+])Nc1cscc1C=O | O | 891.0 |

## COc1ccc(NC(=O)N[Si](C)(C)C)cc1

| ion formed | atom | proton affinity (kJ/mol) |
| --- | --- | --- |
| COc1ccc(NC(=[OH+])N[Si](C)(C)C)cc1 | O | 943.6 |
| C[OH+]c1ccc(NC(=O)N[Si](C)(C)C)cc1 | O | 806.6 |

## OCC=CC[SiH3]

| ion formed | atom | proton affinity (kJ/mol) |
| --- | --- | --- |
| [OH2+]CC=CC[SiH3] | O | 809.6 |

## CC(=O)CCC(C)OC(C)=O

| ion formed | atom | proton affinity (kJ/mol) |
| --- | --- | --- |
| CC(=O)OC(C)CCC(C)=[OH+] | O | 881.5 |
| CC(=O)CCC(C)OC(C)=[OH+] | O | 871.5 |

## CC(=O)Nc1nnon1

| ion formed | atom | proton affinity (kJ/mol) |
| --- | --- | --- |
| CC(=[OH+])Nc1nnon1 | O | 825.2 |
| CC(=O)Nc1n[nH+]on1 | N | 716.9 |